Conformers (calculated, gas phase, atoms numbered as in the SMILES, hydrogens last, machine-learned potential, ±0.004 eV):

C1CCCC(CO[C@H]2CC[C@H]3CCC[C@H]32)CC1

conformer	shape	relative energy (eV)
1	C4-C5-C6-O7 168°; C5-C6-O7-C8 176°; C6-O7-C8-C9 169°	0.000
2	C4-C5-C6-O7 60°; C5-C6-O7-C8 180°; C6-O7-C8-C9 170°	0.027
3	C4-C5-C6-O7 -168°; C5-C6-O7-C8 178°; C6-O7-C8-C9 69°	0.044
4	C4-C5-C6-O7 169°; C5-C6-O7-C8 177°; C6-O7-C8-C9 72°	0.049

C1CCCC(CO[C@H]2CC[C@H]3CCC[C@@H]32)CC1

conformer	shape	relative energy (eV)
1	C4-C5-C6-O7 -67°; C5-C6-O7-C8 175°; C6-O7-C8-C9 171°	0.000
2	C4-C5-C6-O7 65°; C5-C6-O7-C8 -172°; C6-O7-C8-C9 175°	0.002
3	C4-C5-C6-O7 65°; C5-C6-O7-C8 -179°; C6-O7-C8-C9 72°	0.013
4	C4-C5-C6-O7 62°; C5-C6-O7-C8 -179°; C6-O7-C8-C9 74°	0.028

C1CCCC(CO[C@H]2CC[C@@H]3CCC[C@H]32)CC1

conformer	shape	relative energy (eV)
1	C4-C5-C6-O7 61°; C5-C6-O7-C8 180°; C6-O7-C8-C9 80°	0.000
2	C4-C5-C6-O7 -61°; C5-C6-O7-C8 179°; C6-O7-C8-C9 79°	0.021
3	C4-C5-C6-O7 -55°; C5-C6-O7-C8 -177°; C6-O7-C8-C9 81°	0.026
4	C4-C5-C6-O7 -180°; C5-C6-O7-C8 80°; C6-O7-C8-C9 83°	0.046
5	C4-C5-C6-O7 61°; C5-C6-O7-C8 85°; C6-O7-C8-C9 85°	0.052

C1CCCC(CO[C@H]2CC[C@@H]3CCC[C@@H]32)CC1

conformer	shape	relative energy (eV)
1	C4-C5-C6-O7 -67°; C5-C6-O7-C8 -166°; C6-O7-C8-C9 81°	0.000
2	C4-C5-C6-O7 -69°; C5-C6-O7-C8 -175°; C6-O7-C8-C9 173°	0.025
3	C4-C5-C6-O7 54°; C5-C6-O7-C8 -176°; C6-O7-C8-C9 172°	0.025
4	C4-C5-C6-O7 176°; C5-C6-O7-C8 -89°; C6-O7-C8-C9 79°	0.057
5	C4-C5-C6-O7 59°; C5-C6-O7-C8 -174°; C6-O7-C8-C9 174°	0.078